Computed reaction thermochemistry (isolated molecules, 298.15 K, from a machine-learned potential, ±0.6 kcal/mol):

reaction	reaction enthalpy (kcal/mol)	Gibbs energy of reaction (kcal/mol)
COc1cc(C)on1 + chlorine (ClCl) = COc1cc(CCl)on1 + hydrogen chloride (Cl)	-23.8	-23.3
COc1cc(C)on1 + chlorine (ClCl) = COc1noc(C)c1Cl + hydrogen chloride (Cl)	-24.8	-24.6
COc1cc(C)on1 + chlorine (ClCl) = Cc1cc(OCCl)no1 + hydrogen chloride (Cl)	-28.3	-27.8
COc1cc(C)on1 + nitric acid (O[N+](=O)[O-]) = COc1noc(C)c1[N+](=O)[O-] + water (O)	-23.7	-22.4
CN=CCCOC + methane (C) = CC=NC + CCOC	2.3	0.3
CN=CCCOC + chlorine (ClCl) = COCCC=NCCl + hydrogen chloride (Cl)	-27.9	-27.4
CN=CCCOC + methane (C) = C=NC + CCCOC	8.2	6.5
CN=CCCOC + chlorine (ClCl) = CN=CCC(Cl)OC + hydrogen chloride (Cl)	-34.1	-33.5
CN=CCCOC + hydrogen ([H][H]) = CNCCCOC	-18.9	-10.0
C=CCSCNC(C)=O + methane (C) = C=CCSCNC=O + ethane (CC)	8.9	8.7
C=CCSCNC(C)=O + bromine (BrBr) = CC(=O)NCSCC(Br)CBr	-27.0	-15.3
C=CCSCNC(C)=O + water (O) = CC(=O)NCSCCCO	-8.5	3.6
C=CCSCNC(C)=O + chlorine (ClCl) = C=CCSCNC(=O)CCl + hydrogen chloride (Cl)	-26.8	-25.6
C=CCSCNC(C)=O + hydrogen chloride (Cl) = CC(=O)NCSCCCCl	-13.8	-3.4
FCOCCl + water (O) = OCOCF + hydrogen chloride (Cl)	0.3	0.9
FCOCCl + chlorine (ClCl) = FC(Cl)OCCl + hydrogen chloride (Cl)	-28.9	-28.1
FCOCCl + chlorine (ClCl) = FCOC(Cl)Cl + hydrogen chloride (Cl)	-25.4	-24.7